Computed geometry (isolated molecules, Å, at the energy minimum)

32
C14H14F3N
C 1.471 -0.692 -0.259
C 2.750 -0.989 -0.706
H -1.612 -0.643 -1.633
C 0.790 0.427 -0.741
N -4.253 0.833 1.645
C -2.276 -0.758 1.781
H 3.275 -1.852 -0.324
C -2.268 -1.055 0.314
H -4.373 -1.199 2.038
H 0.105 1.772 1.586
H -3.648 1.623 1.831
C -1.553 -0.377 -0.584
F 5.412 0.586 -2.525
H -2.018 -1.672 2.329
H -2.916 -1.857 -0.024
F 5.460 -1.150 -1.249
C 1.414 1.243 -1.680
H 0.992 -1.328 0.474
C 3.362 -0.161 -1.643
H 0.896 2.115 -2.059
H 3.177 1.595 -2.859
H -0.933 1.649 -0.742
C 4.726 -0.503 -2.161
C -0.606 0.737 -0.231
C -1.294 0.314 2.139
H -1.199 0.555 3.192
F 4.663 -1.298 -3.240
C -0.575 0.999 1.249
C 2.696 0.954 -2.134
C -3.698 -0.367 2.247
H -4.282 0.732 0.638
H -3.685 -0.232 3.330
SMILES: NC[C@@H]1C=C[C@@H](c2ccc(C(F)(F)F)cc2)C=C1

19
C9H9Cl
C -0.909 2.212 0.089
C -0.044 1.265 -0.447
H 2.305 -1.353 -2.199
C 0.226 0.066 0.212
C 0.557 -2.149 -1.074
H -2.198 2.706 1.737
C -1.523 1.977 1.313
Cl -0.091 -1.597 2.329
H -1.098 3.132 -0.445
H 1.019 -3.111 -0.911
C 1.320 -1.102 -1.836
H 0.441 1.457 -1.394
C -1.263 0.797 2.000
H -1.724 0.593 2.954
C 1.138 -0.961 -0.354
H -0.515 -2.167 -1.196
H 0.751 -0.451 -2.482
C -0.398 -0.136 1.447
H 2.005 -1.177 0.257
SMILES: Clc1ccccc1C1CC1

22
C7H11N3O
C -0.498 -0.176 -0.384
N 1.471 0.849 -0.488
C 0.544 0.534 1.841
C -0.525 -0.403 2.415
H 2.470 1.463 -2.718
H -0.675 -0.185 3.472
H 0.322 1.565 2.126
H -1.645 -1.865 0.202
H -2.604 -0.512 -0.371
N 0.977 0.535 -1.680
N -0.196 -0.093 -1.678
H -2.166 0.763 1.657
C -1.724 -0.776 0.214
H 1.529 0.297 2.240
H 1.721 -1.117 -3.520
O 2.386 -0.460 -3.296
C -1.851 -0.284 1.660
C 1.719 0.705 -2.906
H 1.007 1.036 -3.660
H -2.628 -0.850 2.173
H -0.172 -1.436 2.349
C 0.537 0.412 0.355
SMILES: OCn1nc2c(n1)CCCC2

20
C7H10ClNO
H -0.469 1.719 -1.520
H 0.232 1.532 3.463
C -1.126 0.901 -1.227
C 0.686 -0.779 -1.644
C 1.811 0.796 2.059
H -1.856 1.282 -0.515
H -1.802 -1.759 -1.075
H -1.657 0.553 -2.113
H 1.381 0.002 -1.945
C -1.273 -1.379 -0.201
N 1.692 0.243 0.800
O -0.322 0.744 1.600
H 0.151 -1.132 -2.525
H -2.008 -1.017 0.517
C 0.416 0.236 0.579
C -0.321 -0.256 -0.626
H -0.722 -2.203 0.252
H 1.266 -1.602 -1.232
Cl 3.327 1.017 2.802
C 0.594 1.102 2.550
SMILES: CC(C)(C)c1nc(Cl)co1

12
C4H3F3O2
O 2.828 -2.236 0.268
F -2.556 0.613 0.397
C -1.656 1.474 -0.071
H 1.936 0.175 0.968
C 1.286 -0.452 0.376
H -0.595 -0.675 -0.591
H 1.033 -2.364 -0.637
O -0.404 1.175 0.359
F -1.948 2.679 0.358
F -1.740 1.450 -1.399
C 0.070 -0.059 0.001
C 1.747 -1.780 -0.028
SMILES: O=C/C=C/OC(F)(F)F

12
C4H3F3O2
O 0.132 -0.771 0.270
H -1.304 -0.010 -1.039
H -0.460 2.283 -0.898
F 0.234 -2.847 0.840
C -0.443 -1.988 0.114
C 1.175 1.872 0.496
F -1.714 -1.988 0.510
F -0.427 -2.383 -1.157
H 1.654 1.062 1.064
O 1.586 3.010 0.562
C 0.023 1.500 -0.335
C -0.455 0.259 -0.428
SMILES: O=C/C=C\OC(F)(F)F